# Calculated geometry (isolated molecules, Å, at the energy minimum)

20
C10H10
C -1.4204 -0.2953 -0.8177
C 1.3635 -1.7735 1.1134
H 0.1870 2.9529 0.4170
C 0.0997 1.6060 -1.1912
C -0.5351 0.9782 1.1411
H -0.3372 0.1153 -2.7073
H 2.5738 -2.9236 2.6514
H -1.7597 -1.2679 -1.1734
C -0.7740 -0.4280 0.5656
C 0.5618 -1.0542 0.1888
C -0.0516 1.9476 0.0926
C -0.2101 0.1881 -1.6296
H 0.1902 0.9308 1.9584
C 2.0014 -2.3845 1.9385
H 0.4708 2.3201 -1.9147
H -1.3403 -1.0399 1.2653
H -2.2474 0.4134 -0.8387
C 0.8790 -0.7102 -1.0707
H 1.8126 -0.9302 -1.5667
H -1.4641 1.3551 1.5780
SMILES: C#CC1=C[C@@H]2C=CC[C@H]1C2

11
C5H5N
H 0.5865 -1.3432 0.9518
H -1.2180 1.5128 -0.4914
N -1.9284 -0.1351 2.1627
C -1.4035 0.2256 1.1970
C -0.0751 -0.3223 -0.9205
C -0.7345 0.6701 -0.0153
H 1.8251 -1.2930 -0.3935
C 0.9308 -0.8669 0.0403
H 1.4397 1.3777 -0.4265
C 0.7567 0.6076 -0.1212
H -0.1793 -0.4333 -1.9834
SMILES: N#C[C@H]1[C@H]2C[C@@H]12

34
C12H13ClN4O2S2
H -0.7609 -3.7350 -1.7076
H -0.7712 -3.4326 2.0221
N 0.4244 1.0222 -1.0603
C 0.5996 1.7130 0.0734
H 1.2744 0.5455 -2.9120
H 2.3972 3.9230 -0.4797
C 1.0243 -1.2185 -1.7294
C -0.2129 -2.6443 0.0458
N 1.5317 -1.1819 0.6209
S 3.0978 2.9877 0.1751
H 2.3616 0.4720 -1.4972
O -2.9310 -1.6271 -0.2643
C 1.3585 0.2650 -1.8659
H 0.8654 4.1412 1.4833
H 2.1040 1.3655 1.5230
H -1.7668 -4.0413 -0.2887
C 1.6739 2.2038 0.9718
C -0.6572 1.9546 0.5399
H -1.3480 3.4353 1.9961
N -1.5687 1.3933 -0.2902
O 0.9375 -1.9370 -2.6959
N -0.9055 0.8298 -1.2680
C 0.8413 3.1339 1.9015
Cl -0.9422 1.4594 3.1847
C 0.7780 -1.6996 -0.3409
H 1.2359 3.1713 2.9128
H -2.6801 -0.6997 -0.2346
C -0.6247 2.6396 1.8578
C -2.2625 -2.2472 -1.3481
C -0.1437 -2.8096 1.4057
H -3.0027 -2.7688 -1.9567
S 1.0912 -1.8441 2.0516
C -1.2409 -3.2675 -0.8476
H -1.7774 -1.5022 -1.9784
SMILES: O=C(Cn1nnc2c1[C@@H](S)C[C@@H]2Cl)c1nscc1CCO

28
C9H13F3O3
H 0.1165 -3.1060 2.3561
F 2.2310 4.2759 -3.0973
H -2.6529 -1.0435 0.8843
H -0.1614 0.5408 3.2048
C -0.2140 -0.5445 3.2884
H 2.0528 0.1626 -3.4258
O 2.0341 2.1293 -3.0721
F 1.2774 3.3331 -4.7834
H -0.8370 -0.7948 4.1476
H -1.1220 0.2076 -0.4547
H 1.1484 -1.2433 0.9968
H -2.1825 0.4755 1.6590
H 0.7918 -0.9213 3.4762
H 0.7302 1.0573 -4.2655
F 0.2473 3.4574 -2.9095
C -0.8749 -2.6848 2.1877
C -2.2018 -0.6083 1.7763
H -2.8430 -0.8425 2.6260
C 0.8979 -0.0141 -1.2572
C -0.8039 -1.1636 2.0170
H -1.3001 -3.1561 1.3018
O 0.3879 0.6631 -2.3321
C 0.1337 -0.8714 0.8830
C -0.1488 -0.2074 -0.2405
C 1.3071 0.9445 -3.3537
O 2.0381 -0.3882 -1.2011
C 1.4491 3.2776 -3.4571
H -1.5010 -2.9348 3.0448
SMILES: CC(C)(C)/C=C/C(=O)OCOC(F)(F)F

40
C11H24NOPSSi
H 2.3038 -1.4398 -1.9142
H -1.1756 -2.4369 -2.3844
H -0.1685 -3.2352 0.4157
H -4.2392 -2.0865 0.6141
H 4.1480 0.7868 -0.6376
N -0.4721 1.9996 2.8026
H 2.3997 3.3244 0.4693
H 3.4517 3.6854 1.8531
Si -1.9472 -1.5943 -0.1862
H -3.5132 -0.7829 1.5554
H -0.3596 -0.3081 1.8826
S 3.3002 1.3577 1.5324
C 0.5810 -0.1641 -0.0924
H -1.7603 -3.7736 0.9326
C 3.3317 3.0671 0.9661
H -4.1520 -0.4588 -0.0550
H 2.9211 -0.1599 -2.9793
C -0.9201 -0.0296 -0.2479
C -0.2385 0.3811 1.0549
H -2.4943 1.3023 -0.8805
H -0.4101 1.2327 3.4452
H 1.2053 -0.5627 -2.9991
C -0.1611 1.8058 1.4846
H -0.8790 1.9564 -1.1339
H -0.2916 2.9190 3.1650
C -3.6170 -1.1924 0.5492
H -0.9026 -2.5634 1.8742
C -1.4723 1.0469 -1.1664
H 3.3482 -0.5609 0.1773
C 2.0808 -0.4665 -2.3566
H 0.9470 -1.1713 0.0972
C -1.1081 -2.9014 0.8576
C -2.1477 -2.2445 -1.9267
H -1.4965 0.6821 -2.1948
H -2.6813 -1.5339 -2.5590
O 0.0943 2.7418 0.7483
H 4.1811 3.2285 0.3047
P 1.7561 0.8252 -1.0809
H -2.7095 -3.1799 -1.9310
C 3.2673 0.5039 -0.0562
SMILES: CSC[P@@](C)[C@H]1[C@@H](C(N)=O)[C@]1(C)[Si](C)(C)C